Computed bonds broken and formed (isolated molecules, 298.15 K, bond dissociation enthalpies in kJ/mol, machine-learned potential, ±2 kJ/mol):

O=[N+]([O-])Cc1ccc(Cl)cc1 + ClCl → Clc1ccc(Cl)cc1 + O=[N+]([O-])CCl: ΔH -56.8 kJ/mol
  broken: C-C in O=[N+]([O-])Cc1ccc(Cl)cc1 429.6, Cl-Cl in ClCl 242.0
  formed: C-Cl in Clc1ccc(Cl)cc1 405.5, C-Cl in O=[N+]([O-])CCl 322.9